Relaxed molecules: computed positions (bohr); atoms in the order of the SMILES, hydrogens last

# Cc1ccc(-c2ccc(CF)cc2)cc1

C1: at (4.441, -6.108, -5.889)
C2: at (3.112, -4.265, -4.187)
C3: at (0.619, -4.669, -3.438)
C4: at (-0.597, -3.005, -1.814)
C5: at (0.646, -0.869, -0.885)
C6: at (-0.642, 0.905, 0.846)
C7: at (-2.279, 0.022, 2.719)
C8: at (-3.491, 1.682, 4.354)
C9: at (-3.101, 4.273, 4.140)
C10: at (-4.329, 6.095, 5.929)
F11: at (-6.480, 5.055, 6.997)
C12: at (-1.484, 5.173, 2.269)
C13: at (-0.261, 3.510, 0.649)
C14: at (3.139, -0.455, -1.646)
C15: at (4.348, -2.128, -3.269)
H16: at (5.940, -5.187, -6.954)
H17: at (3.131, -6.963, -7.225)
H18: at (5.295, -7.631, -4.794)
H19: at (-0.392, -6.299, -4.147)
H20: at (-2.546, -3.340, -1.297)
H21: at (-2.575, -1.990, 2.926)
H22: at (-4.747, 0.968, 5.795)
H23: at (-3.059, 6.580, 7.480)
H24: at (-4.880, 7.822, 4.953)
H25: at (-1.193, 7.186, 2.057)
H26: at (0.952, 4.244, -0.824)
H27: at (4.154, 1.167, -0.928)
H28: at (6.285, -1.772, -3.820)

Bonds of each atom but hydrogen, with their lengths:
C1: C2 2.839, H16 2.057, H17 2.057, H18 2.061
C2: C1 2.839, C3 2.634, C15 2.634
C3: C2 2.634, C4 2.624, H19 2.045
C4: C3 2.624, C5 2.640, H20 2.044
C5: C4 2.640, C6 2.793, C14 2.639
C6: C5 2.793, C7 2.640, C13 2.640
C7: C6 2.640, C8 2.626, H21 2.044
C8: C7 2.626, C9 2.629, H22 2.041
C9: C8 2.629, C10 2.833, C12 2.632
C10: C9 2.833, F11 2.617, H23 2.062, H24 2.059
F11: C10 2.617
C12: C9 2.632, C13 2.624, H25 2.045
C13: C6 2.640, C12 2.624, H26 2.044
C14: C5 2.639, C15 2.626, H27 2.044
C15: C2 2.634, C14 2.626, H28 2.045

Aromatic bonds: C2:C3, C2:C15, C3:C4, C4:C5, C5:C14, C6:C7, C6:C13, C7:C8, C8:C9, C9:C12, C12:C13, C14:C15

# C=CC/C(=C\SC)C1CC1

C1: at (5.913, -2.599, 1.931)
C2: at (3.947, -2.646, 0.360)
C3: at (1.239, -2.414, 1.172)
C4: at (0.069, -0.030, 0.148)
C5: at (-1.276, 0.017, -1.998)
S6: at (-1.834, -2.626, -3.912)
C7: at (-4.677, -1.577, -5.466)
C8: at (0.606, 2.305, 1.609)
C9: at (-1.014, 2.925, 3.872)
C10: at (-1.114, 4.552, 1.540)
H11: at (5.647, -2.425, 3.952)
H12: at (7.829, -2.749, 1.244)
H13: at (4.266, -2.814, -1.658)
H14: at (1.140, -2.393, 3.233)
H15: at (0.170, -4.045, 0.492)
H16: at (-2.001, 1.788, -2.729)
H17: at (-5.156, -3.006, -6.861)
H18: at (-4.352, 0.210, -6.425)
H19: at (-6.222, -1.392, -4.125)
H20: at (2.599, 2.708, 1.845)
H21: at (-0.106, 3.671, 5.538)
H22: at (-2.615, 1.708, 4.218)
H23: at (-2.800, 4.435, 0.398)
H24: at (-0.264, 6.404, 1.624)

Bonds of each atom but hydrogen, with their lengths:
C1: C2 2.517, H11 2.046, H12 2.041
C2: C1 2.517, C3 2.837, H13 2.050
C3: C2 2.837, C4 2.846, H14 2.063, H15 2.065
C4: C3 2.846, C5 2.533, C8 2.806
C5: C4 2.533, S6 3.311, H16 2.049
S6: C5 3.311, C7 3.406
C7: S6 3.406, H17 2.054, H18 2.054, H19 2.054
C8: C4 2.806, C9 2.851, C10 2.831, H20 2.047
C9: C8 2.851, C10 2.845, H21 2.039, H22 2.041
C10: C8 2.831, C9 2.845, H23 2.040, H24 2.039

Double bonds: C1=C2, C4=C5

C4=C5 E: C8 and S6 on opposite sides

# CC(C)(C)[C@@H]1C=C[C@H](c2ccco2)C=C1

C1: at (-1.375, -3.063, -0.707)
C2: at (-1.403, -1.721, -3.259)
C3: at (0.102, -3.273, -5.174)
C4: at (-4.126, -1.519, -4.204)
C5: at (-0.236, 0.979, -3.041)
C6: at (2.490, 0.915, -2.253)
C7: at (3.382, 1.929, -0.128)
C8: at (1.771, 3.319, 1.744)
C9: at (1.753, 1.996, 4.242)
C10: at (2.378, -0.372, 5.000)
C11: at (1.865, -0.482, 7.660)
C12: at (0.969, 1.824, 8.303)
O13: at (0.886, 3.368, 6.244)
C14: at (-0.873, 3.712, 0.778)
C15: at (-1.746, 2.679, -1.347)
H16: at (-2.255, -4.919, -0.873)
H17: at (-2.401, -1.985, 0.716)
H18: at (0.553, -3.326, -0.032)
H19: at (-0.811, -5.097, -5.472)
H20: at (2.021, -3.639, -4.525)
H21: at (0.206, -2.310, -6.996)
H22: at (-4.225, -0.429, -5.955)
H23: at (-4.876, -3.400, -4.588)
H24: at (-5.355, -0.629, -2.816)
H25: at (-0.321, 1.756, -4.963)
H26: at (3.803, -0.011, -3.519)
H27: at (5.378, 1.787, 0.307)
H28: at (2.617, 5.180, 2.082)
H29: at (3.105, -1.851, 3.811)
H30: at (2.134, -2.060, 8.910)
H31: at (0.342, 2.643, 10.051)
H32: at (-2.090, 4.905, 1.912)
H33: at (-3.669, 3.088, -1.911)

Bonds of each atom but hydrogen, with their lengths:
C1: C2 2.883, H16 2.061, H17 2.059, H18 2.060
C2: C1 2.883, C3 2.888, C4 2.889, C5 2.949
C3: C2 2.888, H19 2.061, H20 2.059, H21 2.063
C4: C2 2.889, H22 2.065, H23 2.061, H24 2.056
C5: C2 2.949, C6 2.838, C15 2.835, H25 2.075
C6: C5 2.838, C7 2.518, H26 2.046
C7: C6 2.518, C8 2.834, H27 2.048
C8: C7 2.834, C9 2.827, C14 2.842, H28 2.072
C9: C8 2.827, C10 2.564, O13 2.577
C10: C9 2.564, C11 2.711, H29 2.032
C11: C10 2.711, C12 2.556, H30 2.031
C12: C11 2.556, O13 2.575, H31 2.030
O13: C9 2.577, C12 2.575
C14: C8 2.842, C15 2.519, H32 2.047
C15: C5 2.835, C14 2.519, H33 2.045

Double bonds: C6=C7, C14=C15
Aromatic bonds: C9:C10, C9:O13, C10:C11, C11:C12, C12:O13

C8 [C@H]: H28, C9, C14 anticlockwise seen from C7

# COC(=O)C[C@](N)(C#N)c1ccc(C)cc1

C1: at (-3.746, 4.640, -7.330)
O2: at (-2.223, 3.620, -5.331)
C3: at (-3.283, 3.764, -3.027)
O4: at (-5.288, 4.757, -2.635)
C5: at (-1.667, 2.586, -0.990)
C6: at (-0.221, 0.155, -1.699)
N7: at (1.907, 0.782, -3.333)
C8: at (-2.019, -1.593, -2.965)
N9: at (-3.409, -2.906, -4.025)
C10: at (0.761, -1.043, 0.729)
C11: at (2.908, -0.030, 1.869)
C12: at (3.784, -1.005, 4.145)
C13: at (2.552, -3.003, 5.335)
C14: at (3.496, -4.064, 7.795)
C15: at (0.408, -4.006, 4.178)
C16: at (-0.486, -3.041, 1.906)
H17: at (-5.501, 3.585, -7.475)
H18: at (-2.628, 4.429, -9.033)
H19: at (-4.164, 6.615, -6.964)
H20: at (-0.255, 3.965, -0.394)
H21: at (-2.914, 2.213, 0.599)
H22: at (2.885, -0.806, -3.755)
H23: at (1.262, 1.546, -4.960)
H24: at (3.897, 1.507, 0.957)
H25: at (5.457, -0.202, 5.003)
H26: at (3.892, -6.077, 7.624)
H27: at (5.221, -3.120, 8.394)
H28: at (2.091, -3.832, 9.282)
H29: at (-0.576, -5.568, 5.058)
H30: at (-2.145, -3.865, 1.043)

Bonds of each atom but hydrogen, with their lengths:
C1: O2 2.712, H17 2.053, H18 2.048, H19 2.052
O2: C1 2.712, C3 2.540
C3: O2 2.540, O4 2.272, C5 2.855
O4: C3 2.272
C5: C3 2.855, C6 2.916, H20 2.062, H21 2.054
C6: C5 2.916, N7 2.755, C8 2.809, C10 2.880
N7: C6 2.755, H22 1.912, H23 1.910
C8: C6 2.809, N9 2.186
N9: C8 2.186
C10: C6 2.880, C11 2.634, C16 2.633
C11: C10 2.634, C12 2.626, H24 2.043
C12: C11 2.626, C13 2.632, H25 2.044
C13: C12 2.632, C14 2.841, C15 2.635
C14: C13 2.841, H26 2.059, H27 2.056, H28 2.059
C15: C13 2.635, C16 2.625, H29 2.045
C16: C10 2.633, C15 2.625, H30 2.044

Double bond: C3=O4
Triple bond: C8#N9
Aromatic bonds: C10:C11, C10:C16, C11:C12, C12:C13, C13:C15, C15:C16

# C=C[C@@H](C[C@@H](C=C)OC(F)(F)F)c1ccco1

C1: at (-1.797, 4.929, 0.062)
C2: at (-2.433, 2.496, 0.063)
C3: at (-0.983, 0.455, -1.267)
C4: at (0.064, -1.467, 0.642)
C5: at (2.166, -0.395, 2.270)
C6: at (2.884, -2.149, 4.363)
C7: at (2.631, -1.559, 6.793)
O8: at (4.308, -0.059, 0.571)
C9: at (5.764, 1.953, 1.007)
F10: at (4.516, 4.140, 0.681)
F11: at (6.702, 2.018, 3.351)
F12: at (7.672, 1.911, -0.604)
C13: at (-2.636, -0.836, -3.155)
C14: at (-5.020, -0.408, -4.004)
C15: at (-5.521, -2.307, -5.871)
C16: at (-3.405, -3.735, -6.009)
O17: at (-1.622, -2.873, -4.366)
H18: at (-0.154, 5.597, -0.956)
H19: at (-2.901, 6.312, 1.081)
H20: at (-4.090, 1.878, 1.107)
H21: at (0.612, 1.307, -2.268)
H22: at (-1.460, -2.106, 1.878)
H23: at (0.791, -3.119, -0.352)
H24: at (1.626, 1.445, 3.026)
H25: at (3.578, -3.990, 3.791)
H26: at (3.094, -2.893, 8.266)
H27: at (1.958, 0.283, 7.368)
H28: at (-6.253, 1.088, -3.397)
H29: at (-7.220, -2.563, -6.954)
H30: at (-2.878, -5.351, -7.118)

Bonds of each atom but hydrogen, with their lengths:
C1: C2 2.515, H18 2.045, H19 2.042
C2: C1 2.515, C3 2.835, H20 2.054
C3: C2 2.835, C4 2.904, C13 2.822, H21 2.067
C4: C3 2.904, C5 2.867, H22 2.064, H23 2.061
C5: C4 2.867, C6 2.824, O8 2.755, H24 2.061
C6: C5 2.824, C7 2.513, H25 2.049
C7: C6 2.513, H26 2.041, H27 2.044
O8: C5 2.755, C9 2.522
C9: O8 2.522, F10 2.539, F11 2.526, F12 2.498
F10: C9 2.539
F11: C9 2.526
F12: C9 2.498
C13: C3 2.822, C14 2.567, O17 2.578
C14: C13 2.567, C15 2.710, H28 2.031
C15: C14 2.710, C16 2.556, H29 2.031
C16: C15 2.556, O17 2.573, H30 2.030
O17: C13 2.578, C16 2.573

Double bonds: C1=C2, C6=C7
Aromatic bonds: C13:C14, C13:O17, C14:C15, C15:C16, C16:O17

C3 [C@@H]: H21, C4, C13 clockwise seen from C2
C5 [C@@H]: H24, C6, O8 clockwise seen from C4

# CN(C)CC(=O)/C=C(/O)[S@](C)=O

C1: at (-3.700, 1.573, 3.182)
N2: at (-3.748, -0.768, 1.744)
C3: at (-6.252, -1.893, 1.848)
C4: at (-3.012, -0.311, -0.853)
C5: at (-0.239, 0.346, -1.161)
O6: at (0.426, 1.748, -2.885)
C7: at (1.551, -0.799, 0.574)
C8: at (4.006, -0.127, 0.494)
O9: at (5.786, -0.990, 2.000)
S10: at (5.381, 2.234, -1.639)
C11: at (5.628, 0.191, -4.354)
O12: at (8.007, 2.307, -0.556)
H13: at (-1.811, 2.390, 3.133)
H14: at (-5.039, 2.974, 2.435)
H15: at (-4.183, 1.184, 5.144)
H16: at (-7.709, -0.654, 1.032)
H17: at (-6.748, -2.270, 3.808)
H18: at (-6.257, -3.673, 0.820)
H19: at (-4.111, 1.199, -1.764)
H20: at (-3.317, -2.043, -1.937)
H21: at (0.894, -2.121, 1.981)
H22: at (7.328, -0.007, 1.527)
H23: at (6.666, -1.484, -3.776)
H24: at (6.701, 1.247, -5.753)
H25: at (3.752, -0.247, -5.047)

Bonds of each atom but hydrogen, with their lengths:
C1: N2 2.748, H13 2.059, H14 2.077, H15 2.058
N2: C1 2.748, C3 2.747, C4 2.738
C3: N2 2.747, H16 2.079, H17 2.057, H18 2.056
C4: N2 2.738, C5 2.866, H19 2.078, H20 2.066
C5: C4 2.866, O6 2.319, C7 2.743
O6: C5 2.319
C7: C5 2.743, C8 2.547, H21 2.039
C8: C7 2.547, O9 2.486, S10 3.466
O9: C8 2.486, H22 1.889
S10: C8 3.466, C11 3.407, O12 2.841
C11: S10 3.407, H23 2.054, H24 2.055, H25 2.047
O12: S10 2.841

Double bonds: C5=O6, C7=C8, S10=O12

C7=C8 Z: C5 and S10 on the same side

# C=C(C)C=C=CC=O

C1: at (3.237, 1.202, 3.841)
C2: at (1.906, 0.254, 1.908)
C3: at (3.082, -1.266, -0.167)
C4: at (-0.824, 0.713, 1.782)
C5: at (-2.298, -0.165, -0.009)
C6: at (-3.748, -0.973, -1.854)
C7: at (-4.127, 0.591, -4.130)
O8: at (-5.424, -0.054, -5.898)
H9: at (5.251, 0.891, 3.985)
H10: at (2.339, 2.302, 5.309)
H11: at (5.097, -1.504, 0.152)
H12: at (2.808, -0.340, -1.988)
H13: at (2.205, -3.127, -0.297)
H14: at (-1.674, 1.832, 3.275)
H15: at (-4.701, -2.782, -1.784)
H16: at (-3.130, 2.423, -4.120)

Bonds of each atom but hydrogen, with their lengths:
C1: C2 2.531, H9 2.043, H10 2.042
C2: C1 2.531, C3 2.828, C4 2.771
C3: C2 2.828, H11 2.054, H12 2.061, H13 2.061
C4: C2 2.771, C5 2.480, H14 2.050
C5: C4 2.480, C6 2.482
C6: C5 2.482, C7 2.787, H15 2.046
C7: C6 2.787, O8 2.286, H16 2.086
O8: C7 2.286

Double bonds: C1=C2, C4=C5, C5=C6, C7=O8